Distorted molecules, computed positions (Å), displacements from the relaxed shape (Å), forces (eV/Å, ±0.009) and work on the way back, half of force times distance (eV). Atoms in the order of the SMILES, hydrogens last

**CC(=O)O[C@@H](C)OS(C)(=O)=O**

atom  x (Å)  y (Å)  z (Å)  dx (Å)  dy (Å)  dz (Å)  Fx (eV/Å)  Fy (eV/Å)  Fz (eV/Å)  work (eV)
C1    3.20   0.45   0.18   -0.01   -0.07   0.08    0.75       4.00       -3.47      0.28
C2    1.82   0.10   0.35   0.01    0.01    -0.03   -2.79      -4.71      2.25       0.07
O3    1.50   -1.09  0.75   0.04    -0.08   0.01    0.67       4.84       -1.68      0.19
O4    0.90   1.10   0.14   -0.04   -0.02   -0.05   2.48       -1.01      0.42       0.05
C5    -0.42  0.74   0.35   0.00    -0.09   -0.03   -0.57      3.93       0.35       0.18
C6    -1.17  2.13   0.50   -0.01   0.01    -0.04   1.87       -1.94      3.72       0.09
O7    -0.81  0.20   -0.85  0.04    0.03    -0.02   -1.31      -1.85      -0.70      0.05
S8    -1.98  -0.91  -0.77  0.01    0.03    -0.04   3.31       -1.92      3.97       0.09
C9    -1.10  -2.44  -0.51  -0.04   -0.01   0.08    3.10       1.54       -3.55      0.21
O10   -2.58  -0.89  -1.99  0.06    0.04    0.00    -2.27      0.31       -3.98      0.06
O11   -2.63  -0.78  0.48   0.08    -0.05   0.00    -1.38      1.18       0.80       0.08
H12   3.30   0.75   -1.01  0.01    -0.06   -0.07   -0.06      -0.66      2.85       0.08
H13   3.49   1.39   0.73   0.03    0.01    0.02    -0.40      -0.93      -0.54      0.02
H14   3.86   -0.32  0.38   -0.03   -0.02   0.07    0.91       -1.44      0.43       -0.02
H15   -0.50  0.15   1.25   0.05    0.00    0.03    -0.31      -0.71      -0.06      0.01
H16   -2.19  1.93   0.67   0.03    0.01    0.01    -1.17      -0.12      0.01       0.02
H17   -0.99  2.74   -0.31  0.01    0.00    0.03    0.40       1.12       -1.83      0.03
H18   -0.75  2.62   1.46   0.04    -0.02   0.04    -0.61      -0.60      -1.45      0.04
H19   -1.76  -3.26  -0.50  0.02    -0.03   0.01    -0.62      -0.53      0.12       0.00
H20   -0.38  -2.47  -1.47  0.08    0.07    0.02    -1.64      -0.42      2.05       0.06
H21   -0.41  -2.33  0.32   0.02    0.04    0.03    -0.35      -0.07      0.28       0.00

Sum of the work: 1.59 eV. Energy above the relaxed shape: 1.66 eV

**C#CCC1=CCC[C@@H]1c1ccc(OC)cc1**

atom  x (Å)  y (Å)  z (Å)  dx (Å)  dy (Å)  dz (Å)  Fx (eV/Å)  Fy (eV/Å)  Fz (eV/Å)  work (eV)
C1    0.70   -4.31  -2.61  -0.05   -0.03   -0.02   -0.27      2.73       1.12       0.05
C2    0.48   -3.13  -2.20  -0.05   0.03    0.01    1.63       -8.31      -3.41      0.18
C3    0.25   -1.86  -1.80  -0.02   -0.05   -0.07   -0.94      4.60       2.82       0.20
C4    1.41   -1.16  -1.15  -0.04   0.00    -0.07   4.23       -0.41      1.29       0.13
C5    2.71   -1.66  -0.87  0.04    0.00    0.03    -4.77      2.41       -0.68      0.11
C6    3.58   -0.67  -0.21  -0.03   -0.01   0.07    1.00       1.39       -2.59      0.11
C7    2.68   0.45   0.22   0.03    0.03    -0.03   -3.37      -4.39      2.11       0.15
C8    1.35   0.29   -0.64  -0.02   0.01    -0.04   0.58       -1.45      1.53       0.04
C9    0.08   0.55   0.07   -0.02   -0.08   -0.06   -2.34      2.62       1.68       0.13
C10   -0.76  1.68   -0.25  -0.05   -0.01   0.02    2.79       -0.70      -2.60      0.09
C11   -1.96  1.99   0.36   -0.07   -0.01   -0.04   0.78       -0.89      1.28       0.05
C12   -2.26  1.22   1.49   0.02    -0.02   -0.01   -1.26      1.70       -1.57      0.02
O13   -3.37  1.45   2.24   0.04    0.00    0.02    -1.62      1.17       0.01       0.03
C14   -4.24  2.61   1.82   -0.01   0.07    -0.01   -0.07      -3.76      -0.98      0.13
C15   -1.46  0.15   1.83   0.03    -0.01   -0.08   -6.75      0.30       6.31       0.36
C16   -0.36  -0.09  1.27   -0.04   0.04    0.04    7.68       -3.80      -4.37      0.32
H17   0.97   -5.35  -2.92  0.04    -0.08   0.01    -0.53      1.77       0.51       0.08
H18   -0.54  -1.88  -1.00  0.03    -0.06   0.04    0.28       0.13       -0.58      0.01
H19   -0.11  -1.12  -2.52  -0.06   0.07    0.06    -0.30      -0.53      -0.52      0.03
H20   2.93   -2.62  -1.17  -0.04   0.03    0.04    0.94       -2.10      -0.45      0.06
H21   4.24   -1.08  0.49   0.01    0.00    -0.02   0.58       -0.45      1.29       0.01
H22   4.23   -0.18  -0.95  -0.06   0.08    0.09    0.12       -0.71      -0.12      0.04
H23   3.07   1.38   0.22   0.01    -0.05   0.01    1.23       2.88       -0.09      0.07
H24   2.43   0.12   1.29   0.03    -0.08   0.00    -0.16      1.09       -1.01      0.05
H25   1.37   1.02   -1.39  -0.06   0.08    0.09    0.20       0.95       -1.79      0.05
H26   -0.41  2.32   -1.14  0.00    0.04    -0.02   -0.72      -0.94      1.34       0.03
H27   -2.47  2.85   0.01   0.01    0.01    -0.05   -0.65      0.45       0.00       0.00
H28   -4.68  2.41   0.80   -0.07   0.02    -0.01   0.96       0.41       0.82       0.03
H29   -3.67  3.47   1.91   0.01    -0.01   0.04    0.63       1.58       -0.03      0.01
H30   -5.10  2.56   2.47   -0.04   0.00    -0.06   0.03       0.14       0.71       0.02
H31   -1.82  -0.40  2.79   -0.01   0.02    0.04    0.81       0.86       -1.89      0.03
H32   0.25   -1.00  1.57   -0.03   -0.03   0.01    -0.72      1.26       -0.13      0.01

Sum of the work: 2.62 eV. Energy above the relaxed shape: 2.55 eV

**N#Cc1ccc(/C=C\C(F)F)cc1**

atom  x (Å)  y (Å)  z (Å)  dx (Å)  dy (Å)  dz (Å)  Fx (eV/Å)  Fy (eV/Å)  Fz (eV/Å)  work (eV)
N1    0.19   4.03   3.21   0.12    -0.05   0.22    -1.36      -7.64      -8.75      0.85
C2    0.06   3.12   2.19   0.03    -0.12   -0.01   1.97       12.74      13.52      0.80
C3    0.16   2.15   1.32   0.18    -0.04   0.10    -5.33      -4.06      4.00       0.20
C4    0.70   2.30   0.20   0.14    -0.07   0.23    2.38       2.39       -12.27     1.33
C5    0.35   1.45   -1.00  -0.15   0.10    -0.03   2.29       1.34       4.24       0.17
C6    -0.17  0.21   -0.67  -0.05   0.07    0.00    1.47       0.45       -5.03      0.02
C7    -0.27  -0.85  -1.62  -0.13   0.07    0.08    2.16       -3.13      -2.12      0.33
C8    0.07   -2.19  -1.49  0.08    0.04    0.01    -0.28      1.82       0.13       -0.03
C9    0.33   -2.95  -0.26  0.06    -0.07   -0.07   -1.22      0.81       1.19       0.11
F10   -0.88  -3.36  0.17   0.01    -0.01   -0.20   -2.08      0.39       0.99       0.11
F11   0.96   -4.10  -0.24  -0.11   -0.15   0.14    2.14       -1.26      -1.71      0.14
C12   -0.58  0.00   0.51   0.13    0.03    -0.07   -6.88      -0.19      10.65      0.82
C13   -0.80  1.16   1.55   -0.14   0.17    0.02    2.31       -6.26      -1.69      0.71
H14   0.97   3.37   -0.09  -0.08   0.06    0.17    0.63       -1.71      0.46       0.04
H15   0.96   1.49   -1.85  0.01    -0.01   0.10    0.32       0.85       -1.55      0.08
H16   -0.27  -0.58  -2.68  -0.01   -0.01   0.04    -0.58      0.20       0.25       -0.01
H17   0.03   -2.85  -2.28  0.08    0.07    0.06    -0.15      -0.52      -1.89      0.08
H18   0.80   -2.34  0.45   0.06    -0.12   -0.09   0.51       1.02       1.42       0.11
H19   -1.22  -0.95  0.79   0.03    -0.01   -0.02   1.71       1.90       -0.71      -0.02
H20   -1.15  0.83   2.56   -0.02   -0.03   0.07    -0.02      0.86       -1.14      0.05

Sum of the work: 5.91 eV. Energy above the relaxed shape: 6.23 eV

**C/N=C(/Cc1ccc(N)cc1)C(F)(F)F**

atom  x (Å)  y (Å)  z (Å)  dx (Å)  dy (Å)  dz (Å)  Fx (eV/Å)  Fy (eV/Å)  Fz (eV/Å)  work (eV)
C1    -1.14  -1.09  -3.62  0.04    -0.02   -0.07   -3.71      0.05       7.73       0.35
N2    -0.05  -0.76  -2.72  -0.02   -0.05   0.01    0.01       -0.11      -0.61      0.00
C3    0.13   -1.28  -1.57  -0.05   -0.08   0.01    4.44       4.55       -2.51      0.31
C4    1.39   -0.73  -0.86  0.02    0.01    -0.08   1.05       -0.78      2.13       0.08
C5    0.95   0.17   0.33   0.01    0.00    -0.02   0.54       1.55       -1.22      -0.01
C6    1.17   -0.06  1.67   0.04    0.12    -0.02   0.88       -5.46      -0.49      0.31
C7    0.69   0.69   2.69   -0.05   0.02    -0.02   1.05       0.12       2.71       0.05
C8    0.11   1.88   2.41   -0.03   -0.02   -0.02   -1.12      2.27       5.43       0.06
N9    -0.27  2.92   3.56   -0.08   0.13    0.11    14.27      -9.36      -0.26      1.19
C10   -0.16  2.12   1.14   -0.11   -0.13   0.05    0.29       5.26       -3.54      0.45
C11   0.40   1.44   0.11   0.06    0.04    0.04    -1.24      -2.08      -4.51      0.17
C12   -0.70  -2.23  -1.04  0.03    0.00    -0.12   -3.86      -1.93      10.08      0.66
F13   -0.90  -3.30  -1.56  0.00    0.01    0.14    -0.14      -5.54      -5.57      0.42
F14   -1.96  -1.88  -0.62  -0.02   -0.15   0.04    0.61       1.86       -0.79      0.16
F15   -0.24  -2.81  0.30   -0.01   -0.14   0.07    0.77       2.14       -1.45      0.20
H16   -0.82  -1.65  -4.33  -0.01   -0.02   0.08    2.19       -3.16      -5.00      0.18
H17   -1.58  -0.19  -3.87  0.03    -0.04   0.05    -0.79      1.53       -1.04      0.07
H18   -2.02  -1.75  -3.06  -0.07   -0.09   -0.01   1.86       1.55       -1.43      0.13
H19   2.16   -0.26  -1.56  0.14    -0.05   -0.09   -1.83      -0.38      0.67       0.15
H20   1.99   -1.55  -0.35  0.08    0.04    0.02    -0.87      0.42       -0.70      0.03
H21   1.54   -1.13  1.94   -0.05   0.00    0.01    -0.21      1.93       -0.34      0.00
H22   0.97   0.42   3.72   0.06    0.03    -0.02   -0.33      0.02       -0.47      0.00
H23   -0.40  2.35   4.30   -0.03   0.01    -0.04   -1.01      -1.39      2.85       0.05
H24   -0.90  3.34   3.25   0.03    -0.09   0.03    -12.65     8.14       -5.18      0.63
H25   -0.31  3.20   0.85   0.20    0.00    0.00    -0.87      -1.12      0.54       0.09
H26   0.17   1.69   -1.05  0.00    0.01    -0.09   0.68       -0.09      2.96       0.13

Sum of the work: 5.85 eV. Energy above the relaxed shape: 5.82 eV